## Computed bond dissociation enthalpy by substituent (isolated molecules, 298.15 K, ±0.6 kcal/mol)

substituent,molecule,product,bond dissociation enthalpy (kcal/mol)
trifluoromethyl,O=P(O)(O)Oc1cccc(CC(F)(F)F)c1,O=P(O)(O)Oc1c[c]cc(CC(F)(F)F)c1 + [H],113.3
chloro,O=P(O)(O)Oc1cccc(CCl)c1,O=P(O)(O)Oc1c[c]cc(CCl)c1 + [H],113.2
bromo,O=P(O)(O)Oc1cccc(CBr)c1,O=P(O)(O)Oc1c[c]cc(CBr)c1 + [H],113.2
amino,NCc1cccc(OP(=O)(O)O)c1,NCc1c[c]cc(OP(=O)(O)O)c1 + [H],112.6
vinyl,C=CCc1cccc(OP(=O)(O)O)c1,C=CCc1c[c]cc(OP(=O)(O)O)c1 + [H],112.8
H,Cc1cccc(OP(=O)(O)O)c1,Cc1c[c]cc(OP(=O)(O)O)c1 + [H],112.8
hydroxymethyl,O=P(O)(O)Oc1cccc(CCO)c1,O=P(O)(O)Oc1c[c]cc(CCO)c1 + [H],112.9